Enthalpies of isomers, computed (isolated molecules, 298.15 K)

C10H18N4O (±0.7 kcal/mol):

isomer: enthalpy above the lowest of these (kcal/mol)
- CC(=O)N[C@@H](CC(C)(C)C)c1nnc[nH]1: 0.0
- CNC[C@@H]1CN[C@@H](C#N)[C@@H](NC(C)=O)C1: 13.0
- CCOc1cc(N)c(NC)c(NCN)c1: 23.5
- Cc1ccc(C[C@@H](N)OCN)cc1NN: 33.8
- CN(C)C[C@@H](Oc1ncccn1)N(C)C: 37.7
- CN[C@@H]1C[C@@H](/C=N\O)CN1[C@H](C)CC#N: 65.0
- C#CN1[C@@H](O)NC[C@@H]2NCC[C@@]21N(C)C: 74.8

C6H11N3O3S (±0.6 kcal/mol):

- CC(=O)NC[C@@](N)(C#N)S(C)(=O)=O: 0.0
- Cc1cc(O[C@@H](C)S(N)(=O)=O)n[nH]1: 12.2
- CCOc1nnc(CS(C)(=O)=O)[nH]1: 13.1
- CC(=O)N[C@@H]1CSCN[C@@H]1[N+](=O)[O-]: 46.9
- CNCc1conc1S(=O)(=O)NC: 49.8
- CO[C@@H](OCN)c1nonc1SC: 68.6

C9H14F2O2 (±0.2 kcal/mol):

- C=C[C@@H](CCO)OC/C=C/C(F)F: 0.0
- C=C[C@@H](CCO)OC/C=C\C(F)F: 1.2

C11H24N2O (±0.6 kcal/mol):

- CC(C)(C)CNC(=O)NCC(C)(C)C: 0.0
- CC(C)(C)CNC(=O)[C@@H](N)C(C)(C)C: 4.9
- CCC[C@@H](CN)C(=O)NCC(C)(C)C: 8.6
- CC(=O)NCC[C@@H](CCN)C(C)(C)C: 12.9
- CN(C)C[C@@H](CCC(N)=O)C(C)(C)C: 19.4
- C[C@@H](O)C[C@@H]1CCNCNC(C)(C)C1: 36.5

C5H11NS (±0.3 kcal/mol):

- CC(C)CC(N)=S: 0.0
- NC1(S)CCCC1: 4.7
- CC[C@@H]1CCNS1: 16.1
- SN1CCCCC1: 16.7
- C[C@@H]1CCN(S)C1: 20.4
- C=CC[C@@H](N)CS: 21.0
- CC/C=N/CSC: 21.7
- CS[C@@H]1C[C@H]1CN: 30.6

C10H19NO2 (±0.6 kcal/mol):

- CC(=O)CN(C)C(=O)CC(C)(C)C: 0.0
- COC(=O)[C@@H]1CCC[C@@H](N(C)C)C1: 10.4
- CO/C(CC(C)(C)C)=N/CC(C)=O: 17.4
- C=CCC[C@@H](C)OC(=O)CN(C)C: 27.7
- CC(=O)ON1CCC(C(C)C)CC1: 30.6
- CNCO[C@@H]1C[C@@H]2C[C@]2(C(C)C)O1: 40.5
- CCO[C@@H]1CCCCC[C@H]1/C=N/O: 53.9
- CN(C)[C@@H]1OO[C@H]2CCCCC[C@H]21: 76.9

C8H16N2O2 (±0.2 kcal/mol):

- CN(C)[C@H]1CC[C@@H]([N+](=O)[O-])CC1: 0.0
- CN(C)[C@H]1CC[C@H]([N+](=O)[O-])CC1: 0.1

C10H12O (±0.5 kcal/mol):

- CCc1cccc(C(C)=O)c1: 0.0
- O[C@@H](c1ccccc1)C1CC1: 26.9
- c1coc([C@@H]2C[C@H]2C2CC2)c1: 59.6
- C=C/C=C(/C=C)C(=O)C1CC1: 60.5
- C#CC/C=C/C(=O)CCC=C: 73.4